Conformers of Nc1cccc(CCCc2ccccc2)c1 (calculated, gas phase, atoms numbered as in the SMILES, hydrogens last, ±0.1 kcal/mol)

conformer: shape | ΔE (kcal/mol)
- 1: H17-N1-C2-C3 -27°; C5-C6-C7-C8 -64°; C6-C7-C8-C9 -60°; C7-C8-C9-C10 -61°; C8-C9-C10-C11 -61° | 0.00
- 2: H17-N1-C2-C3 -157°; C5-C6-C7-C8 -117°; C6-C7-C8-C9 61°; C7-C8-C9-C10 63°; C8-C9-C10-C11 64° | 0.31
- 3: H17-N1-C2-C3 -27°; C5-C6-C7-C8 -108°; C6-C7-C8-C9 64°; C7-C8-C9-C10 -177°; C8-C9-C10-C11 -89° | 0.73
- 4: H17-N1-C2-C3 -27°; C5-C6-C7-C8 -106°; C6-C7-C8-C9 62°; C7-C8-C9-C10 -180°; C8-C9-C10-C11 -89° | 0.74
- 5: H17-N1-C2-C3 -156°; C5-C6-C7-C8 -68°; C6-C7-C8-C9 -62°; C7-C8-C9-C10 178°; C8-C9-C10-C11 -89° | 0.79